Reaction energies, calculated (gas phase, 298.15 K, from a machine-learned potential, ±0.03 eV)

| reaction | ΔH (eV) | Gibbs energy of reaction (eV) |
| --- | --- | --- |
| CCOC(C)=S + FCF → CC(=S)OCC(F)F + C (methane) | -0.212 | -0.136 |
| NCCN + NCOC(=O)O → NCCNC(=O)OCN + O (water) | -0.386 | -0.344 |
| COc1oc(F)cc1Cl + Cl (hydrogen chloride) → COc1ccc(F)o1 + ClCl (chlorine) | 1.055 | 1.060 |
| CCO (ethanol) + COS(=O)(=O)O → CCOS(=O)(=O)OC + O (water) | -0.242 | -0.180 |
| C#CC1CC(O)COO1 → C#CC1C=CCOO1 + O (water) | 0.554 | 0.050 |
| CSN1CC(N)C(Cl)C1=O + Cl (hydrogen chloride) → CSN1CC(N)CC1=O + ClCl (chlorine) | 1.221 | 1.186 |
| NNc1cnc([N+](=O)[O-])nc1F + O (water) → NNc1cncnc1F + O[N+](=O)[O-] (nitric acid) | 1.068 | 1.017 |
| CC(O)c1cnc(S)cn1 → C=Cc1cnc(S)cn1 + O (water) | 0.439 | -0.046 |